Calculated reaction enthalpies from bond strengths (gas phase, 298.15 K, bond dissociation enthalpies in kcal/mol, ±0.5 kcal/mol)

CCC(C)C=O + methane (C) -> CCC(C)(C)C=O + hydrogen ([H][H]); broken C-H in CCC(C)C=O 86.1, C-H in methane (C) 104.7; formed C-C in CCC(C)(C)C=O 76.6, H-H in hydrogen ([H][H]) 104.1; ΔH 190.8 - 180.7 = 10.1 kcal/mol

CS(=O)(=O)c1cncc(C(=O)O)c1 + chlorine (ClCl) -> CS(=O)(=O)c1cc(C(=O)O)cnc1Cl + hydrogen chloride (Cl); broken C-H in CS(=O)(=O)c1cncc(C(=O)O)c1 108.7, Cl-Cl in chlorine (ClCl) 57.8; formed C-Cl in CS(=O)(=O)c1cc(C(=O)O)cnc1Cl 91.0, H-Cl in hydrogen chloride (Cl) 103.0; ΔH 166.5 - 194.0 = -27.5 kcal/mol